Bonds broken and formed, calculated (isolated molecules, 298.15 K, bond dissociation enthalpies in kcal/mol, ±0.5 kcal/mol)

CC(=O)CC=CC=CN + [H][H] -> CC=O + CC=CC=CN: ΔH -2.8 kcal/mol
  broken: C-C in CC(=O)CC=CC=CN 62.4, H-H in [H][H] 104.1
  formed: C-H in CC=O 89.1, C-H in CC=CC=CN 80.2

CC(=O)OCCCl + BrBr -> CC(=O)OBr + ClCCBr: ΔH 21.1 kcal/mol
  broken: O-C in CC(=O)OCCCl 87.7, Br-Br in BrBr 46.0
  formed: O-Br in CC(=O)OBr 42.5, C-Br in ClCCBr 70.1